# Molecules in contact, calculated (isolated molecules, best geometry found, against the relaxed molecules far apart, ±0.004 eV)

pair: binding energy (eV), closest contact
OC[C@@H]1C[C@@H]1S with S: 0.149, O···H 2.16 Å
CC(C)CF with O=c1cccc[nH]1: 0.368, F···H 1.90 Å
C[P@@H]C(C)=O with OC=O: 0.427, O···H 1.75 Å

17
OC[C@@H]1C[C@@H]1S and S, binding energy 0.149 eV
O -0.7408 -1.0250 1.4024
C -0.8957 0.2675 0.8270
C 0.1794 0.5871 -0.1728
C -0.1706 1.4360 -1.3586
C 0.1447 -0.0208 -1.5555
S -1.1292 -1.1996 -1.9710
H -1.0164 -1.6662 0.7417
H -1.8790 0.3596 0.3640
H -0.8445 0.9720 1.6553
H 1.1706 0.7011 0.2451
H 0.5494 2.1522 -1.7233
H -1.2060 1.7295 -1.4588
H 1.1055 -0.2487 -1.9915
H -1.7014 -0.5144 -2.9663
S 2.6149 -1.2430 2.2639
H 1.2807 -1.2757 2.1210
H 2.5384 -1.0115 3.5774

17
C[P@@H]C(C)=O and OC=O, binding energy 0.427 eV
C -1.3366 1.4662 -1.9836
P 0.4478 1.6684 -1.6217
C 0.5246 0.7973 0.0036
C 1.8178 0.1324 0.3773
O -0.4372 0.8171 0.7544
H -1.8894 2.0979 -1.2922
H -1.5337 1.8083 -2.9975
H -1.6693 0.4388 -1.8657
H 0.9883 0.5894 -2.3531
H 1.9667 0.1902 1.4532
H 1.7340 -0.9187 0.0974
H 2.6613 0.5766 -0.1476
O -0.9312 -1.2221 2.5079
C -0.6241 -2.3450 1.8746
O -0.1254 -2.4235 0.7804
H -0.7104 -0.4588 1.9274
H -0.8833 -3.2145 2.4851